Electron affinities of radicals (computed, gas phase, 298.15 K, ±0.5 kcal/mol)

{"radical": "C=C(C#N)COC=C[O]", "anion": "C=C(C#N)COC=C[O-]", "electron_affinity_kcal_per_mol": 48.1}
{"radical": "COC1COC([S])C1", "anion": "COC1COC([S-])C1", "electron_affinity_kcal_per_mol": 54.5}
{"radical": "CC(=O)c1cscc1[O]", "anion": "CC(=O)c1cscc1[O-]", "electron_affinity_kcal_per_mol": 58.0}
{"radical": "COc1cccn1C[O]", "anion": "COc1cccn1C[O-]", "electron_affinity_kcal_per_mol": 58.8}
{"radical": "[CH2]C(=O)c1cscc1O", "anion": "[CH2-]C(=O)c1cscc1O", "electron_affinity_kcal_per_mol": 61.6}
{"radical": "C=Cc1ccc([S])nc1", "anion": "C=Cc1ccc([S-])nc1", "electron_affinity_kcal_per_mol": 62.7}
{"radical": "[C]#CC=C(Br)C1CC1", "anion": "[C-]#CC=C(Br)C1CC1", "electron_affinity_kcal_per_mol": 74.7}